A distorted molecule, calculated positions (Å) and forces (kcal/mol/Å, ±0.2). Atoms in the order of the SMILES, hydrogens last

C=C[C@H](OC/C=C\N)c1ccncc1

Energy above the relaxed shape: 13.6 kcal/mol

Positions:
C1 -2.269 1.021 -1.747
C2 -1.837 0.849 -0.498
C3 -0.551 0.171 -0.175
O4 -0.762 -0.930 0.651
C5 -1.319 -1.992 -0.076
C6 -0.554 -2.540 -1.219
C7 0.765 -2.780 -1.144
N8 1.556 -2.650 -0.062
C9 0.369 1.151 0.597
C10 0.986 2.201 -0.044
C11 1.785 3.076 0.672
N12 2.046 2.920 2.009
C13 1.408 1.878 2.602
C14 0.611 0.975 2.009
H15 -1.684 0.728 -2.577
H16 -3.192 1.516 -1.971
H17 -2.457 1.143 0.337
H18 -0.037 -0.088 -1.124
H19 -2.354 -1.753 -0.401
H20 -1.486 -2.781 0.674
H21 -1.085 -2.768 -2.128
H22 1.287 -3.158 -2.018
H23 2.505 -2.538 -0.171
H24 1.186 -1.975 0.680
H25 0.803 2.412 -1.057
H26 2.260 3.931 0.236
H27 1.649 1.777 3.604
H28 0.171 0.172 2.502

Forces:
C1 -3.5 8.3 15.7
C2 -10.0 -2.3 -10.6
C3 27.1 41.1 4.2
O4 12.4 -3.3 -1.9
C5 -47.8 -35.4 11.9
C6 12.0 5.7 -0.9
C7 -7.6 -10.3 -38.5
N8 -52.1 40.8 78.4
C9 -7.2 -29.5 29.2
C10 -1.6 6.4 15.7
C11 10.5 -9.8 53.7
N12 -21.3 -5.8 -35.0
C13 34.8 37.3 -13.7
C14 -17.1 11.5 -87.0
H15 13.2 -8.6 -16.3
H16 -8.1 3.0 1.1
H17 0.4 2.0 4.2
H18 -5.3 -3.2 11.0
H19 12.7 5.0 0.0
H20 5.8 3.9 -0.8
H21 1.6 1.2 -2.1
H22 -3.4 -1.8 0.7
H23 49.1 2.2 -13.4
H24 14.5 -34.0 -33.1
H25 -4.6 0.8 -28.3
H26 2.7 4.3 -8.4
H27 6.9 -3.8 44.0
H28 -14.2 -25.7 20.0